Computed enthalpies of isomers (isolated molecules, 298.15 K, ±1.1 kJ/mol):

**C11H20N2O3**

isomer	enthalpy above the lowest of these (kJ/mol)
CC(=O)[C@H]1CCNCN1CO[C@H]1C[C@H]1CO	12.7
CC(=O)[C@H]1CCNCN1CO[C@H]1C[C@@H]1CO	7.6
CC(=O)[C@H]1CCNCN1CO[C@@H]1C[C@H]1CO	3.3
CC(=O)[C@H]1CCNCN1CO[C@@H]1C[C@@H]1CO	0.0

**C13H23NO**

isomer	enthalpy above the lowest of these (kJ/mol)
C1CC[C@]23CCC[C@@H]2NCOCC[C@H]3C1	5.3
C1CC[C@]23CCC[C@H]2NCOCC[C@H]3C1	3.5
C1CC[C@]23CCC[C@@H]2NCOCC[C@@H]3C1	1.1
C1CC[C@]23CCC[C@H]2NCOCC[C@@H]3C1	0.0

**C14H11NOS**

isomer	enthalpy above the lowest of these (kJ/mol)
C=C/C=C(/C(=O)c1ccncc1)c1cccs1	1.9
C=C/C=C(\C(=O)c1ccncc1)c1cccs1	0.0

**C10H13Cl**

isomer	enthalpy above the lowest of these (kJ/mol)
C#CC[C@H]1C=CCC[C@H]1CCl	4.1
C#CC[C@H]1C=CCC[C@@H]1CCl	0.0